Isomers (computed, gas phase, 298.15 K, ±0.2 kcal/mol)

C9H20NOPS2

| isomer | enthalpy above the lowest of these (kcal/mol) |
| --- | --- |
| CS[C@@H]1C[C@@H](OCCP(C)C)NCS1 | 0.0 |
| CS[C@@H]1C[C@H](OCCP(C)C)NCS1 | 3.2 |

C6H13BrSi

| isomer | enthalpy above the lowest of these (kcal/mol) |
| --- | --- |
| C[Si](C)(C)/C=C\CBr | 0.6 |
| C[Si](C)(C)/C=C/CBr | 0.0 |